Bond strengths (calculated, gas phase, 298.15 K, ±2 kJ/mol):

C[Si](C)(C)C(Cl)Cl

bond: radicals formed; bond dissociation enthalpy (kJ/mol)
C-H: [CH2][Si](C)(C)C(Cl)Cl + [H]; 424
C-Si: [CH3] + C[Si](C)C(Cl)Cl; 392
C-H: C[Si](C)(C)[C](Cl)Cl + [H]; 378
C-Si: C[Si](C)C + Cl[CH]Cl; 367
C-Cl: C[Si](C)(C)[CH]Cl + [Cl]; 319

CC(C)(CO)CS(C)(=O)=O

O-H: CC(C)(C[O])CS(C)(=O)=O + [H]; 448
C-H: [CH2]S(=O)(=O)CC(C)(C)CO + [H]; 439
C-H: [CH2]C(C)(CO)CS(C)(=O)=O + [H]; 428
C-H: CC(C)([CH]S(C)(=O)=O)CO + [H]; 420
C-O: [CH2]C(C)(C)CS(C)(=O)=O + [OH]; 415
C-H: CC(C)([CH]O)CS(C)(=O)=O + [H]; 404
C-C: C[C](C)CO + [CH2]S(C)(=O)=O; 388
C-C: [CH3] + C[C](CO)CS(C)(=O)=O; 356
C-C: C[C](C)CS(C)(=O)=O + [CH2]O; 354
C-S: [CH2]C(C)(C)CO + C[S](=O)=O; 311
C-S: CC(C)(CO)C[S](=O)=O + [CH3]; 300

CC(C)(C)c1ccc(Cc2ccccc2)cn1

C-H: CC(C)(C)c1ccc(Cc2cc[c]cc2)cn1 + [H]; 472
C-H: CC(C)(C)c1ccc(Cc2[c]cccc2)cn1 + [H]; 471
C-H: CC(C)(C)c1ccc(Cc2c[c]ccc2)cn1 + [H]; 471
C-H: CC(C)(C)c1c[c]c(Cc2ccccc2)cn1 + [H]; 468
C-H: CC(C)(C)c1[c]cc(Cc2ccccc2)cn1 + [H]; 466
C-H: CC(C)(C)c1ccc(Cc2ccccc2)[c]n1 + [H]; 444
C-H: [CH2]C(C)(C)c1ccc(Cc2ccccc2)cn1 + [H]; 428
C-C: C[C](C)C + [c]1ccc(Cc2ccccc2)cn1; 402
C-C: CC(C)(C)c1cc[c]cn1 + [CH2]c1ccccc1; 383
C-C: [CH2]c1ccc(C(C)(C)C)nc1 + [c]1ccccc1; 379
C-H: CC(C)(C)c1ccc([CH]c2ccccc2)cn1 + [H]; 347
C-C: [CH3] + C[C](C)c1ccc(Cc2ccccc2)cn1; 318